Calculated geometry and vibrations (isolated molecules, Å, at the energy minimum)

COC(=O)[C@H](N)[C@H]1CNCCCO1, C8H16N2O3:

Vibrational wavenumbers, cm⁻¹: 39, 55, 83, 88, 149, 170, 216, 224, 247, 255, 280, 313, 341, 354, 370, 424, 479, 495, 525, 606, 731, 746, 790, 802, 868, 879, 912, 917, 960, 986, 1003, 1041, 1054, 1072, 1103, 1140, 1151, 1177, 1184, 1200, 1212, 1224, 1233, 1251, 1277, 1310, 1323, 1342, 1365, 1378, 1390, 1398, 1415, 1421, 1433, 1468, 1478, 1484, 1496, 1501, 1505, 1508, 1516, 1668, 1793, 2928, 2946, 3012, 3035, 3058, 3066, 3079, 3081, 3089, 3097, 3118, 3149, 3179, 3492, 3556, 3578
Zero-point energy: 665.6 kJ/mol
Entropy at 298.15 K (vibrations below 60 cm^-1 counted as 60): 478.3 J/(mol K)
Rotational constants (GHz): 1.377, 0.533, 0.420

29
COC(=O)[C@H](N)[C@H]1CNCCCO1 C8H16N2O3
H -0.98 -2.54 -2.35
H 2.84 -0.02 -3.65
H -2.92 0.10 2.24
H -1.52 1.00 3.76
C 2.87 0.36 -2.63
C 0.68 -0.30 -2.20
C 0.86 0.70 1.24
C -0.26 -0.99 -1.23
H 0.31 -1.69 -0.62
N -1.34 -1.71 -1.90
H 1.83 1.17 1.10
H 0.92 1.21 3.31
H -1.58 0.67 -0.93
C 0.19 1.24 2.49
C -1.65 -0.57 0.82
H 1.03 -0.38 1.31
H -2.54 -1.02 0.38
C -0.88 0.09 -0.32
H -1.71 -1.12 -2.63
O 0.31 0.25 -3.21
H -0.06 2.29 2.31
H -0.75 -0.52 3.27
O 0.10 1.02 0.08
H 2.61 1.41 -2.63
N -2.04 0.38 1.85
H 3.85 0.21 -2.19
O 1.95 -0.37 -1.80
H -1.06 -1.39 1.24
C -1.05 0.48 2.92

COC(=O)[C@H](N)[C@@H]1CNCCCO1, C8H16N2O3:

Vibrational wavenumbers, cm⁻¹: 39, 55, 75, 111, 128, 152, 172, 197, 231, 242, 292, 336, 350, 362, 387, 407, 471, 521, 571, 608, 708, 759, 780, 806, 860, 882, 896, 937, 965, 994, 1014, 1042, 1059, 1074, 1114, 1142, 1147, 1182, 1186, 1197, 1211, 1222, 1251, 1263, 1283, 1301, 1322, 1338, 1364, 1381, 1390, 1400, 1412, 1427, 1442, 1478, 1482, 1486, 1496, 1499, 1507, 1509, 1512, 1670, 1799, 2988, 3007, 3034, 3039, 3041, 3047, 3065, 3076, 3078, 3086, 3099, 3147, 3178, 3498, 3559, 3576
Zero-point energy: 666.4 kJ/mol
Entropy at 298.15 K (vibrations below 60 cm^-1 counted as 60): 481.2 J/(mol K)
Rotational constants (GHz): 1.445, 0.484, 0.436

29
COC(=O)[C@H](N)[C@@H]1CNCCCO1 C8H16N2O3
H 1.61 3.74 0.58
C -2.81 -2.92 -0.04
O -0.24 -3.33 0.18
H 1.93 0.84 -1.22
H -1.30 1.40 0.95
H 1.15 2.16 2.59
H 0.59 1.12 -2.34
H 0.93 3.14 -1.42
H -3.79 -2.53 -0.31
H -2.69 -2.96 1.04
C 0.04 0.07 -0.58
N 0.62 2.46 -0.74
C -0.58 -2.34 -0.41
C 0.48 2.33 1.74
H -0.17 3.17 2.00
H 1.92 -2.64 -0.96
C 0.37 -1.34 -1.05
N 1.76 -1.65 -0.80
O -1.87 -2.00 -0.61
H -1.01 0.27 -0.77
C 0.88 1.12 -1.29
C -0.41 1.12 1.52
O 0.26 0.06 0.83
H 0.18 -1.38 -2.13
H 2.26 2.10 0.55
H -2.67 -3.91 -0.45
C 1.33 2.69 0.52
H 1.94 -1.51 0.18
H -0.73 0.71 2.47